Geometry (calculated, isolated molecules, Å, at the energy minimum):

22
C7H11NO2S
H -0.802 2.730 -0.822
S -1.552 0.368 0.346
C 0.774 0.516 -1.055
H 0.145 0.633 -1.940
H 2.421 -3.030 1.106
H -1.993 2.241 1.763
C 0.095 1.205 0.127
C 1.186 -3.157 -0.750
C 1.018 -0.930 -0.833
H 1.094 -4.205 -0.970
H -3.004 0.827 2.135
H 1.708 1.046 -1.243
C 0.637 -2.056 -1.485
C 1.855 -2.614 0.293
N -0.051 2.604 -0.147
H -1.304 0.847 2.672
O -2.398 0.995 -0.709
C -1.998 1.160 1.893
H 0.030 -2.094 -2.372
O 1.766 -1.255 0.264
H 0.664 1.040 1.043
H -0.292 3.128 0.682

Structure: C[S@@](=O)[C@H](N)Cc1ccco1

27
C11H14FN
C -2.612 1.083 2.021
F -0.914 2.525 1.538
C 0.874 -1.520 -1.596
C -1.227 -0.067 0.388
H -0.043 -2.044 -1.837
H -3.430 -0.121 0.394
H -1.176 0.261 -1.731
H -2.920 0.303 2.719
C -2.618 0.580 0.576
H 1.966 1.464 -0.446
H -3.212 1.970 2.203
H 2.129 -3.161 -2.170
H -0.396 1.524 -0.788
H -0.495 -0.545 2.397
C 3.229 -0.181 -1.002
H -2.735 1.416 -0.111
C -0.481 0.286 1.692
H 4.233 -1.971 -1.634
H -1.319 -1.151 0.312
N -1.215 1.363 2.361
H 0.552 0.592 1.551
C -0.523 0.444 -0.874
H 4.144 0.348 -0.771
C 2.097 -2.151 -1.785
C 0.809 -0.213 -1.108
C 2.001 0.447 -0.816
C 3.281 -1.482 -1.486

Structure: FN1CC[C@@H](Cc2ccccc2)C1

28
C10H15ClOS
C -1.425 -0.339 1.230
C 3.538 1.106 -0.237
C -2.624 -0.474 -0.993
H 0.106 -1.114 -0.999
H -0.249 -0.033 3.001
H 1.822 0.710 1.844
C -0.128 -0.052 -0.917
O 2.425 -0.189 -1.887
H -3.608 -0.295 -0.575
S -1.215 -2.126 1.403
C 1.065 0.159 1.286
H 3.878 0.492 0.598
Cl -2.958 0.185 2.050
C -0.280 0.343 1.978
H 3.303 2.094 0.157
C 2.329 0.459 -0.868
C -1.480 0.139 -0.237
H -1.563 -1.410 -2.570
H 0.805 1.726 -0.144
H -0.183 0.336 -1.934
H 1.353 -0.895 1.297
H -0.523 1.407 2.032
H -1.681 1.215 -0.163
C 0.995 0.645 -0.165
C -2.516 -1.199 -2.107
H -3.397 -1.596 -2.590
H 4.336 1.169 -0.971
H -2.126 -2.464 0.481

Structure: C=C[C@@H]1C[C@H](C(C)=O)CC[C@@]1(S)Cl

28
C10H15NOS
C -2.402 1.921 0.798
C 1.558 1.100 0.213
N -2.776 -1.328 0.656
O -2.021 -3.094 -1.192
H 3.254 0.722 -1.098
H -2.878 2.587 1.514
C 0.604 -0.001 -0.199
C -1.519 -1.190 0.087
H -2.833 -0.952 1.591
H 0.384 -2.669 -2.301
H 2.007 1.746 -1.816
C 2.528 1.508 -0.889
H -1.639 -3.672 -1.855
H 2.996 1.491 1.790
H -3.159 -2.255 0.563
C -1.126 -2.092 -0.909
H 0.952 1.971 0.468
H 3.089 2.389 -0.575
H -1.917 2.508 0.022
S -1.170 0.962 1.713
C 2.329 0.690 1.470
C 0.954 -0.922 -1.180
H -3.146 1.260 0.362
C 0.095 -1.961 -1.534
C -0.648 -0.146 0.432
H 1.650 0.460 2.290
H 2.931 -0.197 1.266
H 1.903 -0.837 -1.688

Structure: CSc1c(C(C)C)ccc(O)c1N

42
C13H19F3N6S
H 1.360 0.790 -1.345
F 0.514 2.806 -1.593
N -0.770 -0.888 1.679
H -0.146 -1.765 -0.764
F -1.566 3.008 -1.125
N -0.826 -1.766 2.660
H -4.051 -0.755 0.941
H -0.475 -0.768 -2.173
C 1.475 -1.685 -2.177
N -1.713 0.353 -0.041
H -0.164 1.208 1.895
N 2.366 0.611 1.328
C 2.585 -2.010 -1.194
H 3.696 -0.995 0.190
H -1.114 2.529 1.238
C 2.562 1.965 0.911
C -3.114 -1.039 1.389
C -3.081 -1.945 2.417
H 1.153 -2.592 -2.689
H 1.920 0.532 2.228
H 3.471 -2.368 -1.717
C -0.427 1.100 -0.217
C 0.767 0.183 -0.659
C -0.598 2.116 -1.377
C 1.818 -0.322 0.367
C 0.296 -1.042 -1.455
N -1.954 -2.322 3.042
H 1.377 -1.132 0.948
S 1.145 3.085 1.247
C -2.946 0.654 -0.769
N 2.936 -0.805 -0.451
H 2.242 -2.815 -0.524
H -2.744 1.117 -1.719
C -0.222 1.921 1.082
H -3.462 -0.281 -0.976
C -1.870 -0.514 1.000
H -3.608 1.306 -0.195
H -3.986 -2.406 2.788
H 1.859 -0.994 -2.930
H 2.794 1.973 -0.152
F -0.894 1.527 -2.550
H 3.393 2.424 1.443

Structure: CN(c1ccnnn1)[C@@]1(C(F)(F)F)CSCN[C@@H]2NCCC[C@H]21